# Enthalpies of isomers, calculated (gas phase, 298.15 K)

## C7H13NO2S (±0.9 kJ/mol)

isomer,relative enthalpy (kJ/mol)
COC(=O)[C@@H]1CCC[C@H](S)N1,2.3
COC(=O)[C@@H]1CCC[C@@H](S)N1,0.0

## C9H9BN2O5 (±3 kJ/mol)

isomer,relative enthalpy (kJ/mol)
O=C(Cc1ccc([N+](=O)[O-])cc1)/N=C\B(O)O,333.1
O=C(CB(O)O)/N=C/c1ccc([N+](=O)[O-])cc1,295.9
N#Cc1ccncc1C(=O)OB(O)OCCO,0.0